**Electron affinities of radicals, computed (gas phase, 298.15 K, machine-learned potential, ±0.6 kcal/mol)**

radical: anion, electron affinity (kcal/mol)
- CS(=O)CC(C[NH])c1ccc([N+](=O)[O-])cc1: CS(=O)CC(C[NH-])c1ccc([N+](=O)[O-])cc1, 39.9
- [CH2]S(=O)CC(CN)c1ccc([N+](=O)[O-])cc1: [CH2-]S(=O)CC(CN)c1ccc([N+](=O)[O-])cc1, 51.2
- CS(=O)[CH]C(CN)c1ccc([N+](=O)[O-])cc1: CS(=O)[CH-]C(CN)c1ccc([N+](=O)[O-])cc1, 51.7
- [O]c1cccc(CCc2ccccc2)c1: [O-]c1cccc(CCc2ccccc2)c1, 53.7
- [O]C(CF)CBr: [O-]C(CF)CBr, 63.6
- CC(=O)c1ncccc1C([O])=O: CC(=O)c1ncccc1C(=O)[O-], 93.9
- O=CC1=NN=N[N]1: O=Cc1nnn[n-]1, 108.8